Bond lengths and angles, calculated (isolated molecules, atoms numbered as in the SMILES, hydrogens last)

O=C[C@H](/C=C/CF)C(F)(F)F:

bond: length (Å)
O1=C2: 1.203
C2-C3: 1.523
C3-C4: 1.501
C4=C5: 1.330
C5-C6: 1.490
C6-F7: 1.380
C3-C8: 1.514
C8-F9: 1.337
C8-F10: 1.332
C8-F11: 1.340

angle: value (degrees)
O1-C2-C3: 122.5
C2-C3-C4: 109.2
C2-C3-C8: 109.9
C4-C3-C8: 111.2
C3-C4-C5: 122.4
C4-C5-C6: 123.9
C5-C6-F7: 111.2
C3-C8-F9: 110.9
C3-C8-F10: 111.7
C3-C8-F11: 111.6
F9-C8-F10: 107.6
F9-C8-F11: 107.2
F10-C8-F11: 107.6

O=C[C@H](/C=C\CF)C(F)F:

bond: length (Å)
O1=C2: 1.204
C2-C3: 1.524
C3-C4: 1.504
C4=C5: 1.334
C5-C6: 1.492
C6-F7: 1.389
C3-C8: 1.512
C8-F9: 1.358
C8-F10: 1.360

angle: value (degrees)
O1-C2-C3: 123.6
C2-C3-C4: 111.4
C2-C3-C8: 110.2
C4-C3-C8: 111.7
C3-C4-C5: 127.3
C4-C5-C6: 128.9
C5-C6-F7: 112.5
C3-C8-F9: 110.4
C3-C8-F10: 109.5
F9-C8-F10: 106.9

O=C[C@H](/C=C/CF)[C@H]1CO1:

bond: length (Å)
O1=C2: 1.206
C2-C3: 1.517
C3-C4: 1.495
C4=C5: 1.331
C5-C6: 1.488
C6-F7: 1.393
C3-C8: 1.514
C8-C9: 1.458
C9-O10: 1.434
O10-C8: 1.427

angle: value (degrees)
O1-C2-C3: 124.1
C2-C3-C4: 112.4
C2-C3-C8: 107.9
C4-C3-C8: 111.5
C3-C4-C5: 123.7
C4-C5-C6: 123.0
C5-C6-F7: 109.7
C3-C8-C9: 121.1
C3-C8-O10: 115.5
C9-C8-O10: 59.6
C8-C9-O10: 59.1
C9-O10-C8: 61.3